# Geometry (calculated, isolated molecules, Å, at the energy minimum)

25
C10H12O2S
H 0.4941 -0.1905 -0.5082
H -0.2419 -0.1904 1.4619
H -0.7251 0.0050 4.9262
C 0.4175 0.7519 -1.0358
C -0.1081 -2.5534 3.1097
C -1.2301 -0.3106 4.0100
C 0.5504 -1.1043 -4.2508
C -0.6778 1.8770 0.8809
C -0.6779 0.7458 1.7855
H -0.3985 -1.3791 -3.8001
H 0.4343 -0.2877 -4.9580
H -1.6370 1.7493 3.3580
O 1.6977 -1.6516 -1.9911
C 0.9066 0.7981 -2.2825
H 0.9103 1.6858 -2.9014
C -0.1861 1.8897 -0.3772
C -0.6207 -1.5471 3.5292
H 1.0080 -1.9620 -4.7389
H -1.1131 2.7936 1.2625
H 0.3459 -3.4417 2.7463
C -1.1977 0.8176 3.0176
O 2.8853 -0.1852 -3.6143
H -0.2427 2.8094 -0.9459
S 1.6733 -0.6119 -2.9788
H -2.2666 -0.5075 4.2949

Structure: C#CC/C=C/C=C\C=C\S(C)(=O)=O